## Conformers (calculated, isolated molecules, atoms numbered as in the SMILES, hydrogens last, machine-learned potential, ±0.4 kJ/mol)

### Br[C@@H]1C[C@@H]1C#Cc1ccc(Nc2nnc[nH]2)c2ccncc12

conformer	shape	energy above the lowest (kJ/mol)
1	C9-C10-N11-C12 -8°; C10-N11-C12-N13 130°	0.0
2	C9-C10-N11-C12 -8°; C10-N11-C12-N13 132°	0.0
3	C9-C10-N11-C12 -103°; C10-N11-C12-N13 148°	1.4
4	C9-C10-N11-C12 -106°; C10-N11-C12-N13 153°	1.5
5	C9-C10-N11-C12 118°; C10-N11-C12-N13 143°	4.2

### Br[C@@H]1C[C@H]1C#Cc1ccc(Nc2nnc[nH]2)c2ccncc12

conformer	shape	energy above the lowest (kJ/mol)
1	C9-C10-N11-C12 8°; C10-N11-C12-N13 -129°	0.0
2	C9-C10-N11-C12 -8°; C10-N11-C12-N13 129°	0.0
3	C9-C10-N11-C12 8°; C10-N11-C12-N13 -128°	0.2
4	C9-C10-N11-C12 8°; C10-N11-C12-N13 -128°	0.3
5	C9-C10-N11-C12 -107°; C10-N11-C12-N13 153°	2.0

### CC(=O)OBCCl

conformer	shape	energy above the lowest (kJ/mol)
1	C1-C2-O4-B5 150°; C2-O4-B5-C6 178°; O4-B5-C6-Cl7 99°	0.0
2	C1-C2-O4-B5 180°; C2-O4-B5-C6 0°; O4-B5-C6-Cl7 180°	0.9
3	C1-C2-O4-B5 -155°; C2-O4-B5-C6 -172°; O4-B5-C6-Cl7 -157°	1.6
4	C1-C2-O4-B5 -140°; C2-O4-B5-C6 10°; O4-B5-C6-Cl7 84°	2.5
5	C1-C2-O4-B5 1°; C2-O4-B5-C6 180°; O4-B5-C6-Cl7 179°	12.5

### CCC[SiH2]c1ccc(C)cc1

conformer	shape	energy above the lowest (kJ/mol)
1	C1-C2-C3-Si4 180°; C2-C3-Si4-C5 61°; C3-Si4-C5-C6 80°	0.0
2	C1-C2-C3-Si4 -180°; C2-C3-Si4-C5 -180°; C3-Si4-C5-C6 89°	1.5
3	C1-C2-C3-Si4 66°; C2-C3-Si4-C5 50°; C3-Si4-C5-C6 80°	1.8
4	C1-C2-C3-Si4 -70°; C2-C3-Si4-C5 71°; C3-Si4-C5-C6 61°	3.7
5	C1-C2-C3-Si4 -70°; C2-C3-Si4-C5 -178°; C3-Si4-C5-C6 87°	4.3

### Br[C@@H]1CC[C@@H]([C@@H]2CO2)C1

conformer	shape	energy above the lowest (kJ/mol)
1	C4-C5-C6-C7 141°	0.0
2	C4-C5-C6-C7 30°	4.5
3	C4-C5-C6-C7 -97°	6.1
4	C4-C5-C6-C7 32°	10.8

### Br[C@@H]1CC[C@@H]([C@H]2CO2)C1

conformer	shape	energy above the lowest (kJ/mol)
1	C4-C5-C6-C7 -29°	0.0
2	C4-C5-C6-C7 -148°	2.3
3	C4-C5-C6-C7 -27°	4.0
4	C4-C5-C6-C7 79°	5.8
5	C4-C5-C6-C7 94°	6.2